## Computed conformers (isolated molecules, atoms numbered as in the SMILES, hydrogens last, from a machine-learned potential, ±0.4 kJ/mol)

### CP(C)CC=C=O

conformer: shape | ΔE (kJ/mol)
1: C1-P2-C4-C5 175°; P2-C4-C5-C6 -115° | 0.0
2: C1-P2-C4-C5 -48°; P2-C4-C5-C6 -108° | 0.4
3: C1-P2-C4-C5 -168°; P2-C4-C5-C6 -112° | 3.1

### CS(=O)(=O)C(=C=O)CC1CC1

1: C1-S2-C5-C6 101°; S2-C5-C8-C9 75°; C5-C8-C9-C10 -89° | 0.0
2: C1-S2-C5-C6 107°; S2-C5-C8-C9 -82°; C5-C8-C9-C10 -84° | 3.1
3: C1-S2-C5-C6 -97°; S2-C5-C8-C9 -62°; C5-C8-C9-C10 -146° | 3.9
4: C1-S2-C5-C6 -105°; S2-C5-C8-C9 108°; C5-C8-C9-C10 -148° | 5.2

### CS(=O)(=O)C(=C=O)CCN

1: C1-S2-C5-C6 -107°; S2-C5-C8-C9 84°; C5-C8-C9-N10 58°; C8-C9-N10-H18 -84° | 0.0
2: C1-S2-C5-C6 106°; S2-C5-C8-C9 -83°; C5-C8-C9-N10 -62°; C8-C9-N10-H18 -55° | 3.7
3: C1-S2-C5-C6 109°; S2-C5-C8-C9 122°; C5-C8-C9-N10 -59°; C8-C9-N10-H18 74° | 5.3
4: C1-S2-C5-C6 105°; S2-C5-C8-C9 -88°; C5-C8-C9-N10 177°; C8-C9-N10-H18 -64° | 6.6

### CS(=O)(=O)C(=C=O)Cc1ccc(C#N)cc1

1: C1-S2-C5-C6 101°; S2-C5-C8-C9 66°; C5-C8-C9-C10 -104° | 0.0
2: C1-S2-C5-C6 -108°; S2-C5-C8-C9 107°; C5-C8-C9-C10 -65° | 5.4